Electron affinities of radicals (calculated, isolated molecules, 298.15 K, ±0.5 kcal/mol)

{"radical": "CC(C)C(C)C[O]", "anion": "CC(C)C(C)C[O-]", "electron_affinity_kcal_per_mol": 43.9}
{"radical": "FC(F)(F)C1=NC(Br)=C[N]1", "anion": "FC(F)(F)c1nc(Br)c[n-]1", "electron_affinity_kcal_per_mol": 83.8}
{"radical": "COc1ccc(C(CBr)C([O])=O)cc1", "anion": "COc1ccc(C(CBr)C(=O)[O-])cc1", "electron_affinity_kcal_per_mol": 90.3}